**Geometry (calculated, isolated molecules, Å, at the energy minimum)**

46
C13H26N2O4S
S 3.112 0.271 1.073
H 0.782 4.324 -0.296
N 0.102 -0.143 0.346
H -1.893 -1.081 -3.416
H 0.176 3.001 -2.129
H -3.227 0.260 -0.166
H 1.155 1.956 -1.136
H 0.093 -0.046 -2.371
C -0.959 1.443 -1.219
C 1.903 -0.680 1.945
C 0.394 -2.531 1.860
H -0.755 1.142 -3.341
H 0.165 0.633 2.308
H -4.317 -1.599 -1.521
H 2.134 -2.326 0.557
C 0.440 -0.253 1.732
C -2.313 -0.338 -0.074
H 0.881 0.154 -0.220
C -0.835 0.530 -2.440
C 1.873 -2.171 1.601
H -1.295 -1.864 -1.154
C -3.401 -2.179 -1.393
C 0.112 3.491 -0.061
H -3.513 -2.787 -0.495
C 0.183 2.459 -1.178
O 0.409 2.976 1.227
O 3.044 -0.027 -0.326
H -1.312 1.297 0.892
H 5.076 -0.744 0.904
H 2.141 -0.519 2.996
H -3.309 -2.850 -2.248
H 0.269 -3.294 2.624
O -0.229 -1.344 2.349
C -2.196 -1.256 -1.286
H -2.401 -0.928 0.840
H -0.899 3.896 0.007
N 4.528 -0.329 1.643
H -1.893 2.009 -1.325
H 1.335 2.709 1.245
H 5.037 0.365 2.172
C -1.121 0.611 0.061
H -0.089 -2.855 0.938
C -2.018 -0.425 -2.552
H 2.559 -2.736 2.226
O 3.004 1.627 1.529
H -2.934 0.153 -2.724

Structure: C[C@H]1CC[C@H](CCO)[C@H](N[C@H]2OCC[C@H]2S(N)(=O)=O)C1